Vibrations (computed, gas phase, harmonic)

O=C1NC(=O)[C@H](c2ccc(Cl)cc2)[C@H]1CCl, C11H9Cl2NO2:

Harmonic vibrations (cm^-1): 18, 27, 49, 82, 104, 137, 149, 164, 222, 250, 321, 340, 393, 414, 420, 486, 508, 546, 612, 624, 641, 645, 661, 704, 731, 737, 755, 828, 836, 842, 902, 936, 957, 980, 981, 1036, 1045, 1116, 1122, 1124, 1183, 1194, 1201, 1220, 1242, 1276, 1310, 1319, 1332, 1341, 1363, 1378, 1382, 1443, 1479, 1534, 1622, 1650, 1807, 1849, 3034, 3054, 3097, 3163, 3177, 3177, 3214, 3214, 3621
Zero-point energy: 480.5 kJ/mol
Entropy at 298.15 K (vibrations below 60 cm^-1 counted as 60): 504.1 J/(mol K)
Rotational constants (GHz): 0.824, 0.215, 0.191

c1ccc([C@@H]2[C@H]3CCC[C@H]32)cc1, C12H14:

Harmonic vibrations (cm^-1): 52, 95, 95, 171, 263, 285, 309, 375, 412, 517, 566, 611, 627, 703, 711, 755, 812, 816, 853, 854, 862, 894, 912, 932, 970, 983, 988, 1002, 1017, 1019, 1031, 1052, 1075, 1080, 1097, 1117, 1172, 1194, 1199, 1203, 1219, 1240, 1257, 1307, 1308, 1332, 1337, 1342, 1359, 1360, 1439, 1490, 1496, 1498, 1514, 1537, 1630, 1655, 3041, 3042, 3046, 3094, 3100, 3109, 3129, 3170, 3172, 3172, 3180, 3186, 3194, 3207
Zero-point energy: 597.2 kJ/mol
Entropy at 298.15 K (vibrations below 60 cm^-1 counted as 60): 409.2 J/(mol K)
Rotational constants (GHz): 2.943, 0.478, 0.460

CSCOC(=O)CCl, C4H7ClO2S:

Harmonic vibrations (cm^-1): 23, 36, 80, 88, 161, 191, 248, 307, 344, 465, 574, 674, 712, 778, 822, 865, 938, 948, 981, 998, 1045, 1188, 1206, 1301, 1330, 1364, 1377, 1455, 1464, 1474, 1485, 1822, 3061, 3094, 3097, 3154, 3157, 3165, 3170
Zero-point energy: 291.0 kJ/mol
Entropy at 298.15 K (vibrations below 60 cm^-1 counted as 60): 417.2 J/(mol K)
Rotational constants (GHz): 3.603, 0.611, 0.564

O=C1C[C@H](S)CCN1, C5H9NOS:

Harmonic vibrations (cm^-1): 99, 118, 193, 218, 253, 343, 394, 453, 490, 542, 643, 657, 752, 822, 873, 917, 948, 977, 1007, 1103, 1120, 1157, 1188, 1254, 1271, 1295, 1317, 1355, 1363, 1384, 1410, 1464, 1490, 1500, 1536, 1756, 2692, 3010, 3034, 3042, 3052, 3087, 3113, 3132, 3609
Zero-point energy: 367.5 kJ/mol
Entropy at 298.15 K (vibrations below 60 cm^-1 counted as 60): 370.4 J/(mol K)
Rotational constants (GHz): 3.128, 1.146, 0.873

C#CC[C@H]1C(=O)OC[C@H]1C=C, C9H10O2:

Harmonic vibrations (cm^-1): 55, 70, 95, 117, 178, 225, 234, 317, 333, 368, 397, 472, 559, 611, 645, 655, 673, 749, 753, 829, 878, 920, 948, 954, 981, 1012, 1026, 1052, 1080, 1126, 1176, 1188, 1233, 1240, 1263, 1294, 1320, 1330, 1352, 1385, 1404, 1470, 1478, 1527, 1696, 1847, 2177, 3033, 3059, 3062, 3098, 3108, 3134, 3141, 3148, 3241, 3463
Zero-point energy: 443.7 kJ/mol
Entropy at 298.15 K (vibrations below 60 cm^-1 counted as 60): 426.7 J/(mol K)
Rotational constants (GHz): 1.516, 0.946, 0.692

C#CC[C@H]1C(=O)OC[C@@H]1C=C, C9H10O2:

Harmonic vibrations (cm^-1): 46, 69, 81, 113, 183, 218, 258, 274, 327, 360, 422, 510, 526, 624, 645, 661, 674, 682, 737, 816, 856, 942, 951, 979, 993, 1019, 1058, 1070, 1095, 1144, 1161, 1188, 1223, 1260, 1277, 1315, 1325, 1344, 1361, 1378, 1410, 1472, 1472, 1528, 1696, 1852, 2178, 3026, 3047, 3056, 3065, 3103, 3133, 3141, 3148, 3241, 3463
Zero-point energy: 443.8 kJ/mol
Entropy at 298.15 K (vibrations below 60 cm^-1 counted as 60): 428.7 J/(mol K)
Rotational constants (GHz): 1.323, 1.050, 0.713